Calculated positions (Å) and forces (eV/Å, ±0.009), distorted molecules. Atoms in the order of the SMILES, hydrogens last

C=C/C=C(/B(O)O)C(=O)c1ccc(F)cc1

Energy above the relaxed shape: 2.45 eV

atom x y z Fx Fy Fz
C1 1.69 0.14 -3.00 -0.30 -1.37 1.67
C2 1.19 -0.14 -1.75 -0.45 -0.08 -1.75
C3 -0.03 -1.00 -1.64 4.03 3.05 -0.21
C4 -0.68 -1.33 -0.59 -1.40 -3.44 6.16
B5 -1.69 -2.55 -0.56 -1.69 0.71 -3.62
O6 -2.41 -2.65 -1.81 1.01 -0.47 2.13
O7 -2.00 -3.43 0.41 0.84 0.83 0.76
C8 -0.23 -1.10 0.85 -0.66 2.89 0.65
O9 -0.23 -1.91 1.77 0.03 -1.15 -0.83
C10 -0.04 0.33 1.29 -0.84 1.25 -6.20
C11 0.74 0.69 2.31 1.56 -0.81 3.22
C12 0.97 1.97 2.73 -0.22 4.36 -1.20
C13 0.46 3.07 1.93 -0.83 -5.10 -3.16
F14 0.66 4.31 2.18 0.38 1.81 0.95
C15 -0.19 2.76 0.61 0.44 -1.39 2.31
C16 -0.39 1.36 0.24 -0.34 1.73 3.94
H17 1.31 -0.33 -3.92 -0.05 0.43 0.68
H18 2.66 0.59 -3.06 0.18 0.57 -0.22
H19 1.64 0.26 -0.84 -0.02 -0.14 -0.48
H20 -0.24 -1.49 -2.48 -1.21 -1.44 -3.50
H21 -2.96 -3.42 -1.67 -0.27 -0.02 -0.45
H22 -1.48 -3.12 1.18 -0.23 -0.66 -0.17
H23 1.22 -0.09 2.93 -0.47 0.10 -0.36
H24 1.62 2.34 3.55 -0.39 -0.94 -0.19
H25 -0.59 3.64 0.09 0.33 -0.75 -0.15
H26 -1.08 1.12 -0.57 0.57 0.03 0.04

C[S@](=O)[C@@H](N)CCCO

Energy above the relaxed shape: 0.28 eV

atom x y z Fx Fy Fz
C1 1.92 0.34 -2.32 0.50 0.38 0.33
S2 1.67 0.25 -0.58 -0.94 1.22 0.47
O3 1.56 -1.18 -0.24 0.17 -1.22 0.18
C4 -0.12 0.90 -0.60 0.36 -0.08 -0.05
N5 -1.05 0.09 -1.31 -0.69 -0.82 3.66
C6 -0.53 1.19 0.84 -1.59 0.10 -0.03
C7 -0.41 0.12 1.94 2.25 0.33 -0.86
C8 -1.20 -1.13 1.80 -1.44 0.17 0.62
O9 -0.92 -1.94 0.69 0.57 -0.26 -0.17
H10 1.86 1.37 -2.62 -0.07 0.12 -0.19
H11 2.93 -0.02 -2.44 0.54 -0.18 -0.37
H12 1.24 -0.31 -2.81 -0.60 -0.40 -0.46
H13 -0.02 1.85 -1.12 0.07 0.18 -0.05
H14 -1.16 -0.84 -0.83 0.08 1.08 -0.51
H15 -0.84 -0.05 -2.22 0.72 -0.28 -2.97
H16 0.00 2.08 1.17 0.27 0.07 0.10
H17 -1.61 1.50 0.78 0.85 -0.26 0.02
H18 -0.60 0.61 2.87 -0.55 0.18 0.64
H19 0.67 -0.16 2.04 -0.53 0.08 -0.16
H20 -1.11 -1.68 2.75 0.06 -0.19 -0.23
H21 -2.26 -0.85 1.71 0.23 -0.22 0.03
H22 0.05 -1.91 0.52 -0.26 0.00 0.00

CC(=O)C/C=C/OO

Energy above the relaxed shape: 2.77 eV

atom x y z Fx Fy Fz
C1 -2.21 -0.20 -1.79 -1.08 4.21 3.80
C2 -1.16 0.51 -0.72 -1.95 -8.24 -2.51
O3 -0.87 1.60 -0.90 1.83 5.69 0.48
C4 -0.46 -0.64 0.19 3.85 3.02 -5.84
C5 0.68 0.04 0.85 -10.74 2.96 2.51
C6 1.81 -0.39 0.78 5.08 -4.26 -2.54
O7 2.82 0.05 1.41 5.87 0.41 0.85
O8 2.56 1.07 2.27 -1.59 -1.51 3.82
H9 -2.92 -0.64 -1.10 -0.47 -0.28 -0.44
H10 -2.66 0.63 -2.37 0.36 -0.96 0.32
H11 -1.72 -0.91 -2.31 1.61 -2.31 -1.94
H12 -1.26 -1.10 0.54 -3.37 -2.15 3.29
H13 -0.06 -1.45 -0.60 -0.70 1.76 1.27
H14 0.31 0.89 1.54 1.22 -1.41 -1.16
H15 2.21 -1.20 0.14 -0.78 0.23 0.30
H16 2.75 1.84 1.84 0.88 2.84 -2.22

C=C[C@H]1C(=O)NC(=O)[C@@H]1C(=C)C

Energy above the relaxed shape: 0.54 eV

atom x y z Fx Fy Fz
C1 2.19 -1.54 -0.82 -0.01 -0.04 0.01
C2 1.15 -1.94 -0.09 0.05 0.06 -0.03
C3 0.00 -1.08 0.35 -0.15 0.21 0.21
C4 -0.41 -1.39 1.78 -0.04 0.59 0.00
O5 -0.51 -2.48 2.29 0.01 -0.08 0.01
N6 -0.69 -0.19 2.40 -0.16 1.05 0.23
C7 -0.45 1.02 1.64 2.38 -11.38 -3.41
O8 -0.67 2.06 1.94 -1.92 9.10 2.73
C9 0.21 0.44 0.32 -0.19 0.73 0.26
C10 -0.32 1.17 -0.89 0.08 -0.11 -0.02
C11 0.50 1.83 -1.70 0.01 0.06 -0.04
C12 -1.80 1.13 -1.11 0.02 -0.01 -0.04
H13 2.96 -2.23 -1.10 0.00 0.01 0.00
H14 2.28 -0.52 -1.17 0.00 0.01 0.00
H15 1.08 -2.98 0.22 -0.01 0.00 0.01
H16 -0.87 -1.35 -0.25 0.00 0.00 0.00
H17 -1.05 -0.13 3.34 -0.01 -0.23 0.08
H18 1.27 0.66 0.43 -0.01 0.00 0.00
H19 0.13 2.36 -2.56 0.00 0.02 0.00
H20 1.57 1.88 -1.51 -0.02 -0.02 -0.01
H21 -2.17 0.11 -1.21 0.00 0.01 0.01
H22 -2.07 1.67 -2.02 0.00 0.00 0.02
H23 -2.32 1.59 -0.27 -0.03 0.00 0.00

C=COC/C=C/C#CC

Energy above the relaxed shape: 0.29 eV

atom x y z Fx Fy Fz
C1 0.95 3.61 2.09 -0.21 -0.92 -1.56
C2 0.80 3.24 0.81 0.42 1.17 0.88
O3 0.49 2.04 0.34 -0.65 -2.17 -0.43
C4 0.30 1.01 1.29 0.20 -0.42 0.85
C5 -0.02 -0.32 0.68 -0.10 1.33 -2.54
C6 -0.14 -0.49 -0.65 -0.16 -0.48 -0.45
C7 -0.47 -1.74 -1.30 -0.38 -0.88 0.20
C8 -0.80 -2.81 -1.81 1.05 2.76 1.01
C9 -1.09 -4.03 -2.46 -0.44 -2.30 -0.47
H10 0.86 2.92 2.89 -0.09 -0.23 0.59
H11 1.23 4.61 2.25 0.28 1.14 0.44
H12 0.94 3.89 -0.03 0.03 0.42 0.11
H13 -0.51 1.27 2.00 0.28 0.14 -0.22
H14 1.22 0.86 1.87 -0.16 0.36 0.04
H15 -0.19 -1.15 1.29 -0.11 -0.98 1.24
H16 -0.01 0.33 -1.35 0.09 0.12 0.32
H17 -1.19 -4.85 -1.70 0.14 0.48 -0.54
H18 -0.30 -4.36 -3.18 -0.52 0.40 0.52
H19 -2.05 -4.01 -2.98 0.32 0.07 0.02

CO[C@](O)(CO)Cc1ccccc1

Energy above the relaxed shape: 1.03 eV

atom x y z Fx Fy Fz
C1 0.89 -1.17 2.51 0.09 0.01 -0.03
O2 1.29 -0.82 1.19 1.06 -0.02 0.48
C3 0.57 -1.44 0.15 1.06 0.37 0.82
O4 0.53 -2.83 0.32 -0.33 0.22 -0.01
C5 1.38 -1.11 -1.10 -0.09 0.02 -0.13
O6 2.63 -1.76 -1.03 -0.07 0.02 0.04
C7 -0.78 -0.85 0.21 -3.14 -4.84 -5.82
C8 -1.03 0.48 -0.29 0.55 2.00 0.87
C9 -1.40 0.86 -1.58 0.01 -0.39 -0.01
C10 -1.52 2.20 -1.93 -0.01 -0.03 0.07
C11 -1.28 3.19 -0.99 0.02 0.02 0.02
C12 -0.92 2.83 0.31 -0.04 0.11 0.10
C13 -0.80 1.49 0.65 -0.12 0.71 -0.23
H14 -0.09 -0.75 2.76 -0.01 0.00 0.02
H15 1.63 -0.73 3.17 0.00 0.00 0.00
H16 0.87 -2.24 2.64 0.00 -0.01 0.01
H17 1.40 -3.15 0.05 -0.01 0.06 -0.03
H18 1.49 -0.03 -1.18 0.00 -0.01 0.01
H19 0.87 -1.49 -1.98 -0.01 0.01 0.02
H20 3.10 -1.37 -0.28 0.00 0.00 0.02
H21 -1.37 -1.19 1.02 -0.36 0.08 1.57
H22 -1.37 -1.59 -0.69 1.36 1.71 2.22
H23 -1.59 0.09 -2.32 0.01 -0.04 0.00
H24 -1.80 2.47 -2.94 0.00 -0.03 0.02
H25 -1.37 4.23 -1.25 0.00 -0.01 0.00
H26 -0.73 3.59 1.05 0.00 0.03 -0.01
H27 -0.51 1.22 1.66 0.01 -0.01 -0.02